Isomers, computed (isolated molecules, 298.15 K):

C7H9NO5 (±0.01 eV)

isomer: ΔH relative to the lowest isomer listed (eV)
- CC(=O)OCC(=O)/C=C/C[N+](=O)[O-]: 0.022
- CC(=O)OCC(=O)/C=C\C[N+](=O)[O-]: 0.000

C6H12N2O (±0.008 eV)

- CC(=O)C/N=C/N(C)C: 0.000
- CC(=O)C/N=C\N(C)C: 0.357

C14H24BrN6OPS (±0.015 eV)

- CCO/N=C\[C@@H]1CS[C@@](CN)([P@@](C)C/N=C/n2ccnc2)N[C@@H]1Br: 0.000
- CCO/N=C/[C@@H]1CS[C@](CN)([P@](C)C/N=C\n2ccnc2)N[C@@H]1Br: 0.447
- CCO/N=C/[C@@H]1CS[C@](CN)([P@@](C)C/N=C/n2ccnc2)N[C@H]1Br: 0.057
- CCO/N=C/[C@@H]1CS[C@@](CN)([P@@](C)C/N=C\n2ccnc2)N[C@H]1Br: 0.490

C14H18N2O3S2 (±0.013 eV)

- O=S(=O)(c1ccc(/C=N/O)cc1)[C@@H]1C[C@@H]2NCC[C@H]2CS1: 0.126
- O=S(=O)(c1ccc(/C=N/O)cc1)[C@@H]1C[C@@H]2NCC[C@@H]2CS1: 0.053
- O=S(=O)(c1ccc(/C=N/O)cc1)[C@@H]1C[C@H]2NCC[C@H]2CS1: 0.055
- O=S(=O)(c1ccc(/C=N/O)cc1)[C@@H]1C[C@H]2NCC[C@@H]2CS1: 0.000

C7H8N4O2 (±0.02 eV)

- CC(=O)Nc1cnc(C(N)=O)cn1: 0.024
- CC(=O)Nc1ncc(C(N)=O)cn1: 0.000
- CC(=O)Nc1cnc(C(N)=O)nc1: 0.309
- CC(=O)Nc1ccc(C(N)=O)nn1: 0.739
- O=C(c1ccnnn1)[C@@H]1COCN1: 3.909

C6H8N2O3 (±0.009 eV)

- CO/C=N/OC(=O)CCC#N: 0.000
- CO/C=N\OC(=O)CCC#N: 0.118

C7H12N2O2Si (±0.01 eV)

- C[Si](C)(C)CC(=O)O/N=C/C#N: 0.037
- C[Si](C)(C)CC(=O)O/N=C\C#N: 0.000

C6H11NO2S (±0.02 eV)

- CN(C)CC(=O)C(=O)CS: 0.355
- CN(C)CC(=O)/C=C(\O)S: 0.000
- C=CCC/N=C/S(C)(=O)=O: 1.099
- CS(=O)(=O)CC#CCCN: 1.302